Enthalpies of isomers, computed (isolated molecules, 298.15 K)

C9H11N (±0.8 kJ/mol):

isomer: ΔH relative to the lowest isomer listed (kJ/mol)
- C=C(C)[C@@H]1C[C@H]1/C=C\C#N: 0.2
- C=C(C)[C@@H]1C[C@@H]1/C=C/C#N: 2.4
- C=C(C)[C@@H]1C[C@H]1/C=C/C#N: 8.7
- C=C(C)[C@@H]1C[C@@H]1/C=C\C#N: 0.0

C13H25N3O3 (±1.2 kJ/mol):

- NN[C@@H]1CCCC[C@@H]([C@@H](O)[C@@H]2CCO[C@@H]2C(N)=O)C1: 19.2
- NN[C@@H]1CCCC[C@@H]([C@H](O)[C@@H]2CCO[C@@H]2C(N)=O)C1: 21.3
- NN[C@@H]1CCCC[C@H]([C@@H](O)[C@@H]2CCO[C@@H]2C(N)=O)C1: 18.2
- NN[C@@H]1CCCC[C@@H]([C@@H](O)[C@H]2CCO[C@@H]2C(N)=O)C1: 0.0

C14H17BrO (±1.1 kJ/mol):

- C=C[C@@H](Br)C[C@H](C=C)c1ccc(OC)cc1: 1.7
- C=C[C@@H](Br)C[C@@H](C=C)c1ccc(OC)cc1: 0.0

C11H10FNO3 (±1.1 kJ/mol):

- C=CO[C@@H](F)/C=C/c1ccc([N+](=O)[O-])cc1: 0.0
- C=CO[C@@H](F)/C=C\c1ccc([N+](=O)[O-])cc1: 5.4

C15H15N (±1.1 kJ/mol):

- C(=C\c1ccncc1)/CCc1ccccc1: 0.0
- C(=C/c1ccncc1)/CCc1ccccc1: 3.9

C12H18F2N2O3 (±3 kJ/mol):

- CN(CO)c1cc(CO)ncc1C[C@@](C)(O)C(F)F: 91.0
- O=C(O)N1[C@@H](C(F)F)N[C@@H]2OCCC[C@@]23CCC[C@@H]13: 0.0